Isomers (computed, gas phase, 298.15 K)

C8H17N2O2P (±1 kJ/mol):

isomer                   enthalpy above the lowest of these (kJ/mol)
CO/C(CP(C)C)=N\CNC(C)=O  16.6
CO/C(CP(C)C)=N/CNC(C)=O  0.0

C8H10N2O3S (±1 kJ/mol):

isomer                       enthalpy above the lowest of these (kJ/mol)
CS(=O)(=O)C/C(=N/O)c1ccncc1  10.3
CS(=O)(=O)C/C(=N\O)c1ccncc1  0.0

C13H19N3O4S (±4 kJ/mol):

isomer                                                                     enthalpy above the lowest of these (kJ/mol)
O=[N+]([O-])[C@@]1(S[C@@]23CCC[C@@H]2[C@H](O)NN3)C[C@]23CC[C@H]2O[C@@H]31  568.1
O=[N+]([O-])[C@@]1(CCNc2noc3c2SCCC3)CCCOC1                                 355.3
CC(=O)NCOc1cc(C(C)(C)C)c(S[C@@H](C#N)NO)o1                                 183.5
COC(=O)c1ccc(NN)cc1S(=O)(=O)[C@@H]1CCCN1C                                  110.4
CCOc1cccc(C(=O)N[C@@H]2CCNC2)c1S(N)(=O)=O                                  2.7
COC(=O)[C@@H]1OC[C@@H](N(C)C)[C@H]1NC(=O)c1cc(C)ns1                        0.0

C9H17NO (±0.9 kJ/mol):

isomer               enthalpy above the lowest of these (kJ/mol)
CC(C)C/C=C\C(=O)CCN  8.1
CC(C)C/C=C/C(=O)CCN  0.0

C12H13NO4 (±1.1 kJ/mol):

isomer                                       enthalpy above the lowest of these (kJ/mol)
CC(=O)C[C@@H](O)/C=C\c1ccc([N+](=O)[O-])cc1  10.0
CC(=O)C[C@@H](O)/C=C/c1ccc([N+](=O)[O-])cc1  0.0

C17H30N4OSSi (±1.4 kJ/mol):

isomer                                                                             enthalpy above the lowest of these (kJ/mol)
C[Si](C)(C)[C@@H](N)[C@H]1NS[C@@H]2C[C@@H](C(=O)[C@H]3CCN[C@H](C#N)C3)C[C@@H]12    56.6
C[Si](C)(C)[C@@H](N)[C@@H]1NS[C@@H]2C[C@@H](C(=O)[C@H]3CCN[C@@H](C#N)C3)C[C@@H]12  44.1
C[Si](C)(C)[C@@H](N)[C@@H]1NS[C@H]2C[C@H](C(=O)[C@@H]3CCN[C@@H](C#N)C3)C[C@H]12    38.8
C[Si](C)(C)[C@@H](N)[C@@H]1NS[C@H]2C[C@@H](C(=O)[C@H]3CCN[C@H](C#N)C3)C[C@@H]12    0.0

C10H10BNO3 (±1 kJ/mol):

isomer                     enthalpy above the lowest of these (kJ/mol)
N#Cc1ccc(/C=C\OCB(O)O)cc1  3.3
N#Cc1ccc(/C=C/OCB(O)O)cc1  0.0

C6H5FO2 (±0.8 kJ/mol):

isomer                   enthalpy above the lowest of these (kJ/mol)
F[C@@H]1O[C@@H]1c1ccco1  5.1
F[C@@H]1O[C@H]1c1ccco1   0.0